**Computed conformers (isolated molecules, atoms numbered as in the SMILES, hydrogens last, machine-learned potential, ±0.4 kJ/mol)**

CC(C)(C)/C=C\OCS

conformer: shape | ΔE (kJ/mol)
- 1: C1-C2-C5-C6 135°; C5-C6-O7-C8 -147°; C6-O7-C8-S9 76°; O7-C8-S9-H23 -76° | 0.0
- 2: C1-C2-C5-C6 -3°; C5-C6-O7-C8 143°; C6-O7-C8-S9 -76°; O7-C8-S9-H23 75° | 0.1
- 3: C1-C2-C5-C6 126°; C5-C6-O7-C8 168°; C6-O7-C8-S9 70°; O7-C8-S9-H23 67° | 0.1
- 4: C1-C2-C5-C6 -98°; C5-C6-O7-C8 -162°; C6-O7-C8-S9 -176°; O7-C8-S9-H23 -73° | 7.4

CC(C)(C)/C=C/OC[N+](=O)[O-]

- 1: C1-C2-C5-C6 0°; C5-C6-O7-C8 -5°; C6-O7-C8-N9 75°; O7-C8-N9-O10 20° | 0.0
- 2: C1-C2-C5-C6 123°; C5-C6-O7-C8 174°; C6-O7-C8-N9 79°; O7-C8-N9-O10 -8° | 4.5
- 3: C1-C2-C5-C6 119°; C5-C6-O7-C8 174°; C6-O7-C8-N9 -78°; O7-C8-N9-O10 -172° | 4.5
- 4: C1-C2-C5-C6 0°; C5-C6-O7-C8 0°; C6-O7-C8-N9 180°; O7-C8-N9-O10 91° | 17.8

CC(C)(C)/C=C/OCc1ccc(F)cc1

- 1: C1-C2-C5-C6 0°; C5-C6-O7-C8 -1°; C6-O7-C8-C9 73°; O7-C8-C9-C10 -147° | 0.0
- 2: C1-C2-C5-C6 1°; C5-C6-O7-C8 0°; C6-O7-C8-C9 -180°; O7-C8-C9-C10 -90° | 1.1
- 3: C1-C2-C5-C6 2°; C5-C6-O7-C8 167°; C6-O7-C8-C9 -66°; O7-C8-C9-C10 -39° | 5.5
- 4: C1-C2-C5-C6 4°; C5-C6-O7-C8 171°; C6-O7-C8-C9 -67°; O7-C8-C9-C10 -37° | 5.6
- 5: C1-C2-C5-C6 122°; C5-C6-O7-C8 -153°; C6-O7-C8-C9 66°; O7-C8-C9-C10 40° | 5.8

CC(C)(C)/C=C\OCc1ccc(N)cc1

- 1: C1-C2-C5-C6 179°; C5-C6-O7-C8 -172°; C6-O7-C8-C9 66°; O7-C8-C9-C10 47°; C11-C12-N13-H31 -27° | 0.0
- 2: C1-C2-C5-C6 62°; C5-C6-O7-C8 178°; C6-O7-C8-C9 -66°; O7-C8-C9-C10 -36°; C11-C12-N13-H31 -27° | 0.5
- 3: C1-C2-C5-C6 -179°; C5-C6-O7-C8 174°; C6-O7-C8-C9 179°; O7-C8-C9-C10 -87°; C11-C12-N13-H31 157° | 2.4
- 4: C1-C2-C5-C6 -179°; C5-C6-O7-C8 172°; C6-O7-C8-C9 179°; O7-C8-C9-C10 85°; C11-C12-N13-H31 -157° | 2.4
- 5: C1-C2-C5-C6 -4°; C5-C6-O7-C8 161°; C6-O7-C8-C9 -68°; O7-C8-C9-C10 134°; C11-C12-N13-H31 156° | 4.3

CC(C)(C)/C=C/OCc1ccccc1

- 1: C1-C2-C5-C6 123°; C5-C6-O7-C8 -1°; C6-O7-C8-C9 73°; O7-C8-C9-C10 33° | 0.0
- 2: C1-C2-C5-C6 121°; C5-C6-O7-C8 0°; C6-O7-C8-C9 179°; O7-C8-C9-C10 126° | 1.6
- 3: C1-C2-C5-C6 120°; C5-C6-O7-C8 -167°; C6-O7-C8-C9 67°; O7-C8-C9-C10 34° | 5.5
- 4: C1-C2-C5-C6 120°; C5-C6-O7-C8 -162°; C6-O7-C8-C9 66°; O7-C8-C9-C10 41° | 5.7
- 5: C1-C2-C5-C6 -2°; C5-C6-O7-C8 -180°; C6-O7-C8-C9 66°; O7-C8-C9-C10 37° | 5.8

CC(C)(C)/C=C\OCc1ccccc1

- 1: C1-C2-C5-C6 177°; C5-C6-O7-C8 -172°; C6-O7-C8-C9 68°; O7-C8-C9-C10 32° | 0.0
- 2: C1-C2-C5-C6 -178°; C5-C6-O7-C8 173°; C6-O7-C8-C9 -67°; O7-C8-C9-C10 145° | 0.1
- 3: C1-C2-C5-C6 179°; C5-C6-O7-C8 173°; C6-O7-C8-C9 178°; O7-C8-C9-C10 42° | 3.7
- 4: C1-C2-C5-C6 -124°; C5-C6-O7-C8 165°; C6-O7-C8-C9 -69°; O7-C8-C9-C10 142° | 4.3
- 5: C1-C2-C5-C6 119°; C5-C6-O7-C8 151°; C6-O7-C8-C9 -70°; O7-C8-C9-C10 -60° | 4.7